## Computed heats of reaction (gas phase, 298.15 K, ±0.03 eV)

reaction	type	heat of reaction (eV)
NCc1cccc(CCC=O)c1 + C ⇌ CCC=O + Cc1cccc(CN)c1	exchange of groups with methane	0.107
NCc1cccc(CCC=O)c1 + O[N+](=O)[O-] ⇌ NCc1cc(CCC=O)cc([N+](=O)[O-])c1 + O	nitration of the aromatic ring with nitric acid	-1.368